# Isomers, computed (gas phase, 298.15 K)

## C9H7F3N4S (±3 kJ/mol)

isomer,ΔH relative to the lowest isomer listed (kJ/mol)
FC(F)(F)c1cc(NCc2nccs2)cnn1,89.8
FC(F)(F)c1nc(CCc2cnccn2)ns1,0.0

## C12H13NO3 (±1.1 kJ/mol)

isomer,ΔH relative to the lowest isomer listed (kJ/mol)
O=C1CC[C@H]([N+](=O)[O-])C[C@@H]1c1ccccc1,0.7
O=C1CC[C@H]([N+](=O)[O-])C[C@H]1c1ccccc1,0.0

## C14H27FNO3P (±1.3 kJ/mol)

isomer,ΔH relative to the lowest isomer listed (kJ/mol)
CO[C@H]1CN[C@]2(OC)[C@](CF)(CC[C@@]2(OC)P(C)C)C1,34.9
CO[C@H]1CN[C@@]2(OC)[C@](CF)(CC[C@@]2(OC)P(C)C)C1,6.9
CO[C@H]1CN[C@@]2(OC)[C@](CF)(CC[C@]2(OC)P(C)C)C1,2.4
CO[C@H]1CN[C@]2(OC)[C@@](CF)(CC[C@@]2(OC)P(C)C)C1,0.0

## C5H8ClNO (±0.8 kJ/mol)

isomer,ΔH relative to the lowest isomer listed (kJ/mol)
CC(=O)N/C(C)=C/Cl,9.3
CC(=O)N/C(C)=C\Cl,0.0

## C15H22N2O3S (±1.3 kJ/mol)

isomer,ΔH relative to the lowest isomer listed (kJ/mol)
C#CO/N=C/[C@H]1C[C@H]2CCS[C@@](N)(C(C)=O)[C@H]2CC[C@H]1O,19.1
C#CO/N=C\[C@H]1C[C@H]2CCS[C@@](N)(C(C)=O)[C@@H]2CC[C@@H]1O,11.0
C#CO/N=C\[C@H]1C[C@H]2CCS[C@@](N)(C(C)=O)[C@@H]2CC[C@H]1O,6.5
C#CO/N=C/[C@H]1C[C@@H]2CCS[C@](N)(C(C)=O)[C@H]2CC[C@H]1O,0.0

## C15H16N6O3 (±4 kJ/mol)

isomer,ΔH relative to the lowest isomer listed (kJ/mol)
O=C(N[C@]12CCCC[C@H]1Cc1ncnnc12)c1c[nH]c([N+](=O)[O-])c1,193.4
O=C(O)N1CC(C(=O)N(CCc2ccccn2)c2nccnn2)C1,0.0

## C15H20N2O2S (±1.3 kJ/mol)

isomer,ΔH relative to the lowest isomer listed (kJ/mol)
O=Cc1nccc(CCC[C@]23CCS[C@@H]2CCCO3)n1,8.6
O=Cc1nccc(CCC[C@]23CCS[C@H]2CCCO3)n1,0.0

## C10H18O2 (±0.9 kJ/mol)

isomer,ΔH relative to the lowest isomer listed (kJ/mol)
CC[C@H]1CCC[C@H](C(=O)OC)C1,2.0
CC[C@H]1CCC[C@@H](C(=O)OC)C1,0.0